Calculated enthalpies of isomers (isolated molecules, 298.15 K, machine-learned potential, ±0.3 kcal/mol):

C9H15BN2O2S:

isomer: ΔH relative to the lowest isomer listed (kcal/mol)
CC[C@H]1CN(B(O)O)c2cnsc2[C@H]1C: 2.4
CC[C@H]1CN(B(O)O)c2cnsc2[C@@H]1C: 0.0

C13H19N5O3:

O=C(COc1ncn[nH]1)NC(=O)[C@H]1C[C@H]2CCCC[C@@H]2N1: 4.2
O=C(COc1ncn[nH]1)NC(=O)[C@H]1C[C@@H]2CCCC[C@@H]2N1: 3.0
O=C(COc1ncn[nH]1)NC(=O)[C@H]1C[C@@H]2CCCC[C@H]2N1: 0.4
O=C(COc1ncn[nH]1)NC(=O)[C@H]1C[C@H]2CCCC[C@H]2N1: 0.0